**Conformers, computed (isolated molecules, atoms numbered as in the SMILES, hydrogens last, from a machine-learned potential, ±0.4 kJ/mol)**

Cc1nc(C=O)cc([N+](=O)[O-])n1:

conformer,shape,ΔE (kJ/mol)
1,N3-C4-C5-O6 180°; C7-C8-N9-O10 0°,0.0
2,N3-C4-C5-O6 0°; C7-C8-N9-O10 0°,15.5

17
Cc1nc(C=O)cc([N+](=O)[O-])n1 conformer 1, 0.0 kJ/mol
C -0.161 2.429 -1.269
C -0.062 1.103 -0.593
N -0.905 0.138 -0.977
C -0.816 -1.030 -0.342
C -1.770 -2.092 -0.791
O -1.793 -3.192 -0.300
C 0.097 -1.277 0.676
C 0.903 -0.198 0.970
N 1.927 -0.334 2.049
O 1.972 -1.423 2.604
O 2.626 0.626 2.292
N 0.855 0.971 0.376
H -0.531 2.308 -2.282
H 0.806 2.924 -1.267
H -0.864 3.059 -0.723
H -2.445 -1.785 -1.604
H 0.160 -2.226 1.180

17
Cc1nc(C=O)cc([N+](=O)[O-])n1 conformer 2, 15.5 kJ/mol
C -0.794 -2.615 -0.346
C -0.379 -1.194 -0.162
N -0.316 -0.417 -1.243
C 0.076 0.845 -1.061
C 0.159 1.743 -2.261
O -0.105 1.392 -3.379
C 0.408 1.357 0.186
C 0.302 0.444 1.220
N 0.635 0.885 2.607
O 0.987 2.052 2.723
O 0.535 0.073 3.501
N -0.076 -0.800 1.089
H -1.462 -2.700 -1.198
H -1.267 -2.988 0.557
H 0.088 -3.224 -0.545
H 0.487 2.772 -2.035
H 0.722 2.375 0.347

CSC[C@H](O)[Si](C)(C)C:

conformer,shape,ΔE (kJ/mol)
1,C1-S2-C3-C4 -71°; S2-C3-C4-O5 -55°; C3-C4-O5-H16 44°; C3-C4-Si6-C7 -63°,0.0
2,C1-S2-C3-C4 -68°; S2-C3-C4-O5 -54°; C3-C4-O5-H16 42°; C3-C4-Si6-C7 -60°,0.0
3,C1-S2-C3-C4 101°; S2-C3-C4-O5 -52°; C3-C4-O5-H16 57°; C3-C4-Si6-C7 -178°,5.6
4,C1-S2-C3-C4 152°; S2-C3-C4-O5 -62°; C3-C4-O5-H16 47°; C3-C4-Si6-C7 180°,5.9

O=[N+]([O-])c1ccc2ccc(O)cc2n1:

conformer,shape,ΔE (kJ/mol)
1,O1-N2-C4-C5 -180°; C9-C10-O11-H19 -180°,0.0
2,O1-N2-C4-C5 -1°; C9-C10-O11-H19 0°,5.1

C=CO[C@H](/C=C\CC#N)CCl:

conformer,shape,ΔE (kJ/mol)
1,C1-C2-O3-C4 1°; C2-O3-C4-C5 -76°; O3-C4-C5-C6 143°; C5-C6-C7-C8 -116°; O3-C4-C10-Cl11 -172°,0.0
2,C1-C2-O3-C4 3°; C2-O3-C4-C5 -73°; O3-C4-C5-C6 -27°; C5-C6-C7-C8 116°; O3-C4-C10-Cl11 65°,4.8
3,C1-C2-O3-C4 4°; C2-O3-C4-C5 -74°; O3-C4-C5-C6 -24°; C5-C6-C7-C8 -148°; O3-C4-C10-Cl11 65°,5.2
4,C1-C2-O3-C4 2°; C2-O3-C4-C5 -79°; O3-C4-C5-C6 140°; C5-C6-C7-C8 119°; O3-C4-C10-Cl11 -66°,5.9
5,C1-C2-O3-C4 5°; C2-O3-C4-C5 -75°; O3-C4-C5-C6 -29°; C5-C6-C7-C8 114°; O3-C4-C10-Cl11 -66°,6.6

CC(=O)NC(=S)Cc1ccc(F)cc1:

conformer,shape,ΔE (kJ/mol)
1,C1-C2-N4-C5 178°; C2-N4-C5-S6 171°; N4-C5-C7-C8 -74°; C5-C7-C8-C9 -62°,0.0
2,C1-C2-N4-C5 -180°; C2-N4-C5-S6 171°; N4-C5-C7-C8 -75°; C5-C7-C8-C9 -61°,0.0
3,C1-C2-N4-C5 -178°; C2-N4-C5-S6 -169°; N4-C5-C7-C8 73°; C5-C7-C8-C9 65°,0.2
4,C1-C2-N4-C5 -177°; C2-N4-C5-S6 -170°; N4-C5-C7-C8 72°; C5-C7-C8-C9 -124°,0.3

C#C[C@H]1CC[C@H](NS(=O)(=O)c2nnno2)[C@H]1C=C:

conformer,shape,ΔE (kJ/mol)
1,C5-C6-N7-S8 75°; C6-N7-S8-O9 180°; N7-S8-C11-N12 11°; C6-C16-C17-C18 -116°,0.0
2,C5-C6-N7-S8 118°; C6-N7-S8-O9 -175°; N7-S8-C11-N12 -92°; C6-C16-C17-C18 -114°,1.9
3,C5-C6-N7-S8 119°; C6-N7-S8-O9 -174°; N7-S8-C11-N12 -96°; C6-C16-C17-C18 -116°,2.0